## Tautomeric equilibria (computed, isolated molecules, 298.15 K, ±1.9 kJ/mol)

tautomer A: tautomer B | ΔH (A to B) (kJ/mol) | ΔG (A to B) (kJ/mol)
- O=C(O)c1ccc(O)cn1: O=C1C=CC(C(=O)O)=NC1 | 82.5 | 79.5
- O=C(O)c1ccc(O)cn1: O=C1C=CC(=C(O)O)N=C1 | 101.6 | 101.4
- O=C(O)c1ccc(O)cn1: O=C1C=CC(C(=O)O)N=C1 | 102.0 | 99.9
- O=Cc1ccc(C2CC2)cn1: OC=c1ccc(=C2CC2)cn1 | 128.8 | 128.3
- O=Cc1ccc(C2CC2)cn1: O=CC1C=CC(=C2CC2)C=N1 | 165.8 | 162.4
- O=Cc1ccc(S)nc1: OC=C1C=CC(=S)N=C1 | 104.7 | 105.5
- O=Cc1ccc(S)nc1: O=Cc1ccc(=S)[nH]c1 | 2.9 | 4.5
- O=Cc1ccc(S)nc1: O=CC1C=CC(=S)N=C1 | 135.9 | 133.9